Calculated enthalpies of homolysis (gas phase, 298.15 K, ±0.019 eV)

OCc1cccnc1CO

{"bond": "C-O", "radicals_formed": "hydroxyl radical, [OH] + [CH2]c1cccnc1CO", "enthalpy_of_homolysis_ev": 3.519}
{"bond": "C-C", "radicals_formed": "[CH2]O + OCc1[c]cccn1", "enthalpy_of_homolysis_ev": 4.319}
{"bond": "C-C", "radicals_formed": "OCc1[c]nccc1 + [CH2]O", "enthalpy_of_homolysis_ev": 4.224}
{"bond": "C-O", "radicals_formed": "[CH2]c1ncccc1CO + hydroxyl radical, [OH]", "enthalpy_of_homolysis_ev": 3.692}
{"bond": "O-H", "radicals_formed": "[O]Cc1cccnc1CO + hydrogen atom, [H]", "enthalpy_of_homolysis_ev": 4.557}
{"bond": "C-H", "radicals_formed": "O[CH]c1cccnc1CO + hydrogen atom, [H]", "enthalpy_of_homolysis_ev": 3.544}
{"bond": "C-H", "radicals_formed": "OCc1[c]ccnc1CO + hydrogen atom, [H]", "enthalpy_of_homolysis_ev": 4.878}
{"bond": "C-H", "radicals_formed": "OCc1c[c]cnc1CO + hydrogen atom, [H]", "enthalpy_of_homolysis_ev": 4.936}
{"bond": "C-H", "radicals_formed": "OCc1cc[c]nc1CO + hydrogen atom, [H]", "enthalpy_of_homolysis_ev": 4.722}
{"bond": "C-H", "radicals_formed": "O[CH]c1ncccc1CO + hydrogen atom, [H]", "enthalpy_of_homolysis_ev": 3.433}
{"bond": "O-H", "radicals_formed": "[O]Cc1ncccc1CO + hydrogen atom, [H]", "enthalpy_of_homolysis_ev": 4.606}

2-hydroxypyridine, Oc1ccccn1

{"bond": "C-O", "radicals_formed": "hydroxyl radical, [OH] + [c]1ccccn1", "enthalpy_of_homolysis_ev": 4.987}
{"bond": "O-H", "radicals_formed": "[O]c1ccccn1 + hydrogen atom, [H]", "enthalpy_of_homolysis_ev": 4.214}
{"bond": "C-H", "radicals_formed": "Oc1[c]cccn1 + hydrogen atom, [H]", "enthalpy_of_homolysis_ev": 4.977}
{"bond": "C-H", "radicals_formed": "Oc1c[c]ccn1 + hydrogen atom, [H]", "enthalpy_of_homolysis_ev": 4.877}
{"bond": "C-H", "radicals_formed": "Oc1cc[c]cn1 + hydrogen atom, [H]", "enthalpy_of_homolysis_ev": 4.976}
{"bond": "C-H", "radicals_formed": "Oc1ccc[c]n1 + hydrogen atom, [H]", "enthalpy_of_homolysis_ev": 4.707}

3-hydroxypyridine, Oc1cccnc1

{"bond": "C-O", "radicals_formed": "hydroxyl radical, [OH] + [c]1cccnc1", "enthalpy_of_homolysis_ev": 4.823}
{"bond": "O-H", "radicals_formed": "[O]c1cccnc1 + hydrogen atom, [H]", "enthalpy_of_homolysis_ev": 3.834}
{"bond": "C-H", "radicals_formed": "Oc1[c]ccnc1 + hydrogen atom, [H]", "enthalpy_of_homolysis_ev": 4.903}
{"bond": "C-H", "radicals_formed": "Oc1c[c]cnc1 + hydrogen atom, [H]", "enthalpy_of_homolysis_ev": 4.898}
{"bond": "C-H", "radicals_formed": "Oc1cc[c]nc1 + hydrogen atom, [H]", "enthalpy_of_homolysis_ev": 4.704}
{"bond": "C-H", "radicals_formed": "Oc1[c]nccc1 + hydrogen atom, [H]", "enthalpy_of_homolysis_ev": 4.597}